**Deprotonation enthalpies of COCC1CCC1=O, computed (gas phase, 298.15 K, ±0.5 kcal/mol)**

ion formed: atom, deprotonation enthalpy (kcal/mol)
COC[C-]1CCC1=O: C, 359.0
COCC1C[CH-]C1=O: C, 362.3